# Reaction enthalpies from bond strengths, computed (gas phase, 298.15 K, bond dissociation enthalpies in kcal/mol, ±0.5 kcal/mol)

CN(CF)C(=O)CC(N)=O + hydrogen peroxide, OO → NC(=O)CO + CN(CF)C(=O)O
Broken: C-C in CN(CF)C(=O)CC(N)=O 84.2, O-O in hydrogen peroxide, OO 50.1
Formed: C-O in NC(=O)CO 92.2, C-O in CN(CF)C(=O)O 108.1
ΔH = 134.3 - 200.3 = -66.0 kcal/mol